## Enthalpies of homolysis of CCC(=C=O)C[N+](=O)[O-], computed (gas phase, 298.15 K, ±0.02 eV)

bond: radicals formed; enthalpy of homolysis (eV)
C-H: [CH2]CC(=C=O)C[N+](=O)[O-] + [H] (hydrogen atom); 4.412
C-C: [CH2]C (ethyl radical) + O=C=[C]C[N+](=O)[O-]; 3.942
C-C: CC[C]=C=O + [CH2][N+](=O)[O-]; 3.878
C-H: C[CH]C(=C=O)C[N+](=O)[O-] + [H] (hydrogen atom); 3.876
C-H: CCC(=C=O)[CH][N+](=O)[O-] + [H] (hydrogen atom); 3.728
C-C: [CH3] (methyl radical) + [CH2]C(=C=O)C[N+](=O)[O-]; 3.469
C-N: [CH2]C(=C=O)CC + O=[N+][O-]; 2.138